Computed positions (Å), a relaxed molecule. Atoms in no particular order

atom x y z
H1 -0.658 2.387 1.423
S2 0.705 -0.263 0.988
H3 2.496 -1.628 0.291
O4 -2.207 1.455 -1.107
C5 -0.061 -0.396 -1.452
C6 -1.482 1.228 -0.163
C7 1.435 -1.608 0.057
H8 -2.399 2.654 1.114
O9 1.673 0.778 1.188
H10 -0.596 -0.193 -2.370
C11 -0.392 0.212 -0.313
O12 -0.023 -0.766 2.115
C13 -1.606 1.915 1.162
C14 1.116 -1.329 -1.412
H15 1.960 -0.855 -1.917
H16 0.902 -2.251 -1.948
H17 -1.814 1.176 1.936
H18 0.955 -2.516 0.411

Bonds of each atom but hydrogen, with their lengths:
S2: C7 1.791, O9 1.436, C11 1.767, O12 1.433
O4: C6 1.212
C5: H10 1.082, C11 1.333, C14 1.502
C6: O4 1.212, C11 1.498, C13 1.498
C7: S2 1.791, H3 1.087, C14 1.529, H18 1.086
O9: S2 1.436
C11: S2 1.767, C5 1.333, C6 1.498
O12: S2 1.433
C13: H1 1.091, C6 1.498, H8 1.085, H17 1.090
C14: C5 1.502, C7 1.529, H15 1.092, H16 1.088

Double bonds: S2=O9, S2=O12, O4=C6, C5=C11

SMILES: CC(=O)C1=CCCS1(=O)=O

Atoms in the order of the SMILES: C13, C6, O4, C11, C5, C14, C7, S2, O12, O9